Calculated tautomeric equilibria (isolated molecules, 298.15 K, ±2 kJ/mol):

tautomer A	tautomer B	ΔH (A to B) (kJ/mol)	ΔG (A to B) (kJ/mol)
C#CC1CCC(=C(O)OC)C1	C#CC1CCC(C(=O)OC)C1	-111	-108
C#CC1CCC(=C(C)O)C1	C#CC1CCC(C(C)=O)C1	-37	-37
C#CC1CCC(C(=C)O)C1	C#CC1CCC(C(C)=O)C1	-49	-51
C#CC1CCC(C(=N)O)C1	C#CC1CCC(C(N)=O)C1	-49	-52
C#CC1CCC(=C(N)O)C1	C#CC1CCC(C(N)=O)C1	-92	-92
C#CC1CCC(OC(=C)O)C1	C#CC1CCC(OC(C)=O)C1	-109	-114
C=CC1CCC(OC(=C)O)C1	C=CC1CCC(OC(C)=O)C1	-108	-112
CC(O)=C1CCC(C(C)C)C1	CC(=O)C1CCC(C(C)C)C1	-37	-36
C=C(O)C1CCC(C(C)C)C1	CC(=O)C1CCC(C(C)C)C1	-49	-51